**Conformers (calculated, gas phase, atoms numbered as in the SMILES, hydrogens last, machine-learned potential, ±0.1 kcal/mol)**

Nc1ncc2ccncc2c1/N=N/c1ccnnn1:

conformer,shape,energy above the lowest (kcal/mol)
1,H20-N1-C2-N3 180°; C10-C11-N12-N13 180°; N12-N13-C14-C15 1°; hydrogen bond N1-H···N13 1.91 Å,0.00
2,H20-N1-C2-N3 5°; C10-C11-N12-N13 -1°; N12-N13-C14-C15 -158°,4.91
3,H20-N1-C2-N3 10°; C10-C11-N12-N13 -3°; N12-N13-C14-C15 -29°,5.68

CS[C@@H]1N[C@H]1N(C)C:

conformer,shape,energy above the lowest (kcal/mol)
1,C1-S2-C3-N4 -66°; N4-C5-N6-C7 -83°,0.00
2,C1-S2-C3-N4 155°; N4-C5-N6-C7 -82°,0.95
3,C1-S2-C3-N4 -66°; N4-C5-N6-C7 53°,3.14
4,C1-S2-C3-N4 157°; N4-C5-N6-C7 55°,4.25

COCC(=C=O)c1cccs1:

conformer,shape,energy above the lowest (kcal/mol)
1,C1-O2-C3-C4 -67°; O2-C3-C4-C5 113°; C3-C4-C7-C8 16°,0.00
2,C1-O2-C3-C4 -69°; O2-C3-C4-C5 113°; C3-C4-C7-C8 -147°,0.11
3,C1-O2-C3-C4 177°; O2-C3-C4-C5 106°; C3-C4-C7-C8 27°,1.29
4,C1-O2-C3-C4 173°; O2-C3-C4-C5 107°; C3-C4-C7-C8 167°,1.98

19
COCC(=C=O)c1cccs1 conformer 1, 0.00 kcal/mol
C 2.59 -0.80 0.30
O 1.53 -0.71 1.24
C 0.41 -1.48 0.88
C -0.29 -0.99 -0.36
C -0.25 -1.76 -1.44
O -0.21 -2.46 -2.36
C -0.97 0.30 -0.36
C -0.81 1.31 0.56
C -1.64 2.44 0.28
C -2.40 2.27 -0.83
S -2.14 0.74 -1.55
H 2.90 -1.84 0.16
H 2.30 -0.38 -0.66
H 3.42 -0.23 0.71
H -0.27 -1.42 1.72
H 0.71 -2.53 0.74
H -0.11 1.25 1.37
H -1.65 3.33 0.89
H -3.10 2.96 -1.27

19
COCC(=C=O)c1cccs1 conformer 2, 0.11 kcal/mol
C 0.86 0.45 2.68
O -0.36 -0.10 2.24
C -0.18 -1.23 1.41
C 0.42 -0.87 0.06
C 1.63 -1.29 -0.23
O 2.69 -1.69 -0.49
C -0.30 -0.03 -0.90
C -0.27 -0.09 -2.27
C -1.06 0.92 -2.88
C -1.68 1.72 -1.97
S -1.29 1.28 -0.36
H 1.47 0.82 1.85
H 0.61 1.28 3.33
H 1.44 -0.29 3.25
H 0.45 -1.98 1.90
H -1.17 -1.64 1.26
H 0.28 -0.84 -2.81
H -1.18 1.03 -3.95
H -2.36 2.54 -2.15

19
COCC(=C=O)c1cccs1 conformer 3, 1.29 kcal/mol
C -0.44 2.38 1.96
O -0.79 1.34 1.08
C -0.18 1.52 -0.19
C -0.52 0.37 -1.08
C -1.39 0.58 -2.05
O -2.14 0.79 -2.92
C 0.07 -0.95 -0.86
C 0.50 -1.47 0.34
C 1.04 -2.78 0.20
C 1.01 -3.23 -1.08
S 0.35 -2.06 -2.15
H -0.92 2.18 2.91
H -0.78 3.35 1.58
H 0.65 2.43 2.11
H 0.91 1.57 -0.07
H -0.52 2.47 -0.63
H 0.39 -0.94 1.27
H 1.42 -3.36 1.03
H 1.34 -4.19 -1.46

19
COCC(=C=O)c1cccs1 conformer 4, 1.98 kcal/mol
C 2.94 -0.31 1.40
O 1.84 0.36 0.83
C 1.54 -0.15 -0.45
C 0.27 0.46 -0.95
C 0.36 1.37 -1.91
O 0.44 2.15 -2.76
C -1.04 0.10 -0.40
C -2.25 0.72 -0.58
C -3.31 0.04 0.08
C -2.89 -1.07 0.75
S -1.20 -1.31 0.58
H 3.84 -0.19 0.79
H 3.11 0.13 2.38
H 2.74 -1.38 1.52
H 2.37 0.06 -1.14
H 1.43 -1.24 -0.40
H -2.37 1.63 -1.15
H -4.34 0.37 0.07
H -3.47 -1.75 1.34